Reaction thermochemistry (computed, isolated molecules, 298.15 K, ±3 kJ/mol)

reaction: type; ΔH (kJ/mol)
CC(C)(C)C1CCC(=O)N1 + ClCl (chlorine) -> CC(C)(C)C1(Cl)CCC(=O)N1 + Cl (hydrogen chloride): chlorination of a saturated carbon; -139.9
CC(C)(C)C1CCC(=O)N1 + C (methane) -> CC(C)C (isobutane) + CC1CCC(=O)N1: exchange of groups with methane; 17.6
CNC(=O)C(N)CC#N + C (methane) -> CCC#N + CNC(=O)CN: exchange of groups with methane; 25.4
CNC(=O)C(N)CC#N + O (water) -> CN (methylamine) + N#CCC(N)C(=O)O: hydrolysis of the C(=O)-N bond; 42.9
CSC1CCN(N(C)C)C(=O)C1 + OO (hydrogen peroxide) -> CN(C)N1CCC(S(C)=O)CC1=O + O (water): oxidation of the sulfur atom with hydrogen peroxide; -218.8
CSC1CCN(N(C)C)C(=O)C1 + ClCl (chlorine) -> CSC1CCN(N(C)CCl)C(=O)C1 + Cl (hydrogen chloride): chlorination of a saturated carbon; -126.1
C=NC(=O)CCO + C (methane) -> C=NC(C)=O + CCO (ethanol): exchange of groups with methane; 18.7
C=NC(=O)CCO -> C=CC(=O)N=C + O (water): loss of water; 42.3
O=C(OCBr)C(O)O + O (water) -> O=C(O)C(O)O + OCBr: hydrolysis of the C(=O)-O bond; 4.6
O=C(OCBr)C(O)O + C (methane) -> CC(O)O + O=COCBr: exchange of groups with methane; 23.4
Cc1ccc(COC2CCC(N(C)C)C2)cc1 + ClCl (chlorine) -> Cc1ccc(COC2CC(N(C)C)CC2Cl)cc1 + Cl (hydrogen chloride): chlorination of a saturated carbon; -130.8
Cc1ccc(COC2CCC(N(C)C)C2)cc1 + ClCl (chlorine) -> Cc1ccc(COC2CCC(N(C)C)C2)cc1Cl + Cl (hydrogen chloride): chlorination of the aromatic ring; -127.2